Conformers, computed (isolated molecules, atoms numbered as in the SMILES, hydrogens last, machine-learned potential, ±0.1 kcal/mol)

**C/C=C/[C@@H](SC)[C@@H](O)Oc1nnco1**

| conformer | shape | energy above the lowest (kcal/mol) |
| --- | --- | --- |
| 1 | C2-C3-C4-S5 104°; C3-C4-S5-C6 44°; C3-C4-C7-O8 -53°; C4-C7-O8-H25 -173°; C4-C7-O9-C10 179°; hydrogen bond O8-H···N11 2.09 Å | 0.00 |
| 2 | C2-C3-C4-S5 112°; C3-C4-S5-C6 -61°; C3-C4-C7-O8 59°; C4-C7-O8-H25 -171°; C4-C7-O9-C10 177°; hydrogen bond O8-H···N11 2.13 Å | 0.49 |
| 3 | C2-C3-C4-S5 -114°; C3-C4-S5-C6 55°; C3-C4-C7-O8 -60°; C4-C7-O8-H25 -170°; C4-C7-O9-C10 176°; hydrogen bond O8-H···N11 2.09 Å | 0.73 |
| 4 | C2-C3-C4-S5 117°; C3-C4-S5-C6 -154°; C3-C4-C7-O8 62°; C4-C7-O8-H25 -171°; C4-C7-O9-C10 177°; hydrogen bond O8-H···N11 2.13 Å | 1.10 |
| 5 | C2-C3-C4-S5 121°; C3-C4-S5-C6 -155°; C3-C4-C7-O8 179°; C4-C7-O8-H25 -171°; C4-C7-O9-C10 176°; hydrogen bond O8-H···N11 2.11 Å | 1.14 |

**C/C=C/[C@@H](SC)[C@H](O)Oc1nnco1**

| conformer | shape | energy above the lowest (kcal/mol) |
| --- | --- | --- |
| 1 | C2-C3-C4-S5 113°; C3-C4-S5-C6 -73°; C3-C4-C7-O8 -70°; C4-C7-O8-H25 171°; C4-C7-O9-C10 -178°; hydrogen bond O8-H···N11 2.11 Å | 0.00 |
| 2 | C2-C3-C4-S5 118°; C3-C4-S5-C6 -158°; C3-C4-C7-O8 176°; C4-C7-O8-H25 172°; C4-C7-O9-C10 -178°; hydrogen bond O8-H···N11 2.11 Å | 0.01 |
| 3 | C2-C3-C4-S5 -108°; C3-C4-S5-C6 -155°; C3-C4-C7-O8 -76°; C4-C7-O8-H25 -37°; C4-C7-O9-C10 -78° | 0.53 |
| 4 | C2-C3-C4-S5 117°; C3-C4-S5-C6 -162°; C3-C4-C7-O8 168°; C4-C7-O8-H25 -58°; C4-C7-O9-C10 68°; hydrogen bond O8-H···N11 2.10 Å | 0.96 |
| 5 | C2-C3-C4-S5 116°; C3-C4-S5-C6 -164°; C3-C4-C7-O8 -72°; C4-C7-O8-H25 -40°; C4-C7-O9-C10 -158° | 1.15 |

**C/C=C\[C@@H](SC)[C@@H](O)Oc1nnco1**

| conformer | shape | energy above the lowest (kcal/mol) |
| --- | --- | --- |
| 1 | C2-C3-C4-S5 109°; C3-C4-S5-C6 -63°; C3-C4-C7-O8 60°; C4-C7-O8-H25 -171°; C4-C7-O9-C10 178°; hydrogen bond O8-H···N11 2.13 Å | 0.00 |
| 2 | C2-C3-C4-S5 109°; C3-C4-S5-C6 -155°; C3-C4-C7-O8 63°; C4-C7-O8-H25 -171°; C4-C7-O9-C10 178°; hydrogen bond O8-H···N11 2.12 Å | 0.62 |
| 3 | C2-C3-C4-S5 87°; C3-C4-S5-C6 45°; C3-C4-C7-O8 -179°; C4-C7-O8-H25 43°; C4-C7-O9-C10 158° | 0.62 |
| 4 | C2-C3-C4-S5 110°; C3-C4-S5-C6 -159°; C3-C4-C7-O8 178°; C4-C7-O8-H25 -171°; C4-C7-O9-C10 176°; hydrogen bond O8-H···N11 2.10 Å | 0.89 |
| 5 | C2-C3-C4-S5 82°; C3-C4-S5-C6 43°; C3-C4-C7-O8 52°; C4-C7-O8-H25 -173°; C4-C7-O9-C10 177°; hydrogen bond O8-H···N11 2.13 Å | 0.96 |

**C/C=C\[C@@H](SC)[C@H](O)Oc1nnco1**

| conformer | shape | energy above the lowest (kcal/mol) |
| --- | --- | --- |
| 1 | C2-C3-C4-S5 134°; C3-C4-S5-C6 -163°; C3-C4-C7-O8 -71°; C4-C7-O8-H25 -39°; C4-C7-O9-C10 -77° | 0.00 |
| 2 | C2-C3-C4-S5 118°; C3-C4-S5-C6 -159°; C3-C4-C7-O8 177°; C4-C7-O8-H25 172°; C4-C7-O9-C10 -178°; hydrogen bond O8-H···N11 2.11 Å | 0.18 |
| 3 | C2-C3-C4-S5 110°; C3-C4-S5-C6 -72°; C3-C4-C7-O8 -69°; C4-C7-O8-H25 171°; C4-C7-O9-C10 -178°; hydrogen bond O8-H···N11 2.11 Å | 0.43 |
| 4 | C2-C3-C4-S5 116°; C3-C4-S5-C6 -62°; C3-C4-C7-O8 176°; C4-C7-O8-H25 -52°; C4-C7-O9-C10 69°; hydrogen bond O8-H···N11 2.19 Å | 0.77 |
| 5 | C2-C3-C4-S5 113°; C3-C4-S5-C6 -163°; C3-C4-C7-O8 68°; C4-C7-O8-H25 171°; C4-C7-O9-C10 -176°; hydrogen bond O8-H···N11 2.14 Å | 1.34 |

**CN(/C=C/C#N)CCC#N**

| conformer | shape | energy above the lowest (kcal/mol) |
| --- | --- | --- |
| 1 | C1-N2-C3-C4 3°; C1-N2-C7-C8 81°; N2-C7-C8-C9 -65° | 0.00 |
| 2 | C1-N2-C3-C4 180°; C1-N2-C7-C8 102°; N2-C7-C8-C9 -63° | 0.28 |
| 3 | C1-N2-C3-C4 -5°; C1-N2-C7-C8 -73°; N2-C7-C8-C9 179° | 0.44 |
| 4 | C1-N2-C3-C4 5°; C1-N2-C7-C8 67°; N2-C7-C8-C9 62° | 0.93 |
| 5 | C1-N2-C3-C4 165°; C1-N2-C7-C8 -82°; N2-C7-C8-C9 -179° | 0.97 |

**CN(/C=C\C#N)CCC#N**

| conformer | shape | energy above the lowest (kcal/mol) |
| --- | --- | --- |
| 1 | C1-N2-C3-C4 -180°; C1-N2-C7-C8 -100°; N2-C7-C8-C9 61° | 0.00 |
| 2 | C1-N2-C3-C4 167°; C1-N2-C7-C8 -83°; N2-C7-C8-C9 172° | 2.03 |
| 3 | C1-N2-C3-C4 -6°; C1-N2-C7-C8 -70°; N2-C7-C8-C9 -65° | 2.22 |
| 4 | C1-N2-C3-C4 -3°; C1-N2-C7-C8 -72°; N2-C7-C8-C9 180° | 2.23 |
| 5 | C1-N2-C3-C4 1°; C1-N2-C7-C8 83°; N2-C7-C8-C9 -65° | 2.67 |